## Isomers, calculated (isolated molecules, 298.15 K)

### C6H6F3NO4 (±1 kJ/mol)

isomer	enthalpy above the lowest of these (kJ/mol)
O=C(O)C/C=N/OC(=O)CC(F)(F)F	3
O=C(O)C/C=N\OC(=O)CC(F)(F)F	0

### C6H6ClF3 (±0.8 kJ/mol)

isomer	enthalpy above the lowest of these (kJ/mol)
FC(F)(F)/C=C/[C@@H]1C[C@H]1Cl	0
FC(F)(F)/C=C/[C@@H]1C[C@@H]1Cl	4
FC(F)(F)/C=C\[C@@H]1C[C@H]1Cl	5
FC(F)(F)/C=C\[C@@H]1C[C@@H]1Cl	6

### C10H10N8O2 (±1.3 kJ/mol)

isomer	enthalpy above the lowest of these (kJ/mol)
O=C(C/C(=N/O)c1nnn[nH]1)c1cc2c(nn1)NCC2	0
O=C(C/C(=N\O)c1nnn[nH]1)c1cc2c(nn1)NCC2	2

### C15H20O2 (±1.1 kJ/mol)

isomer	enthalpy above the lowest of these (kJ/mol)
COC[C@@H]1C=CCC[C@H]1c1ccc(OC)cc1	0
COC[C@@H]1C=CCC[C@@H]1c1ccc(OC)cc1	7

### C4H9NSSi (±1.4 kJ/mol)

isomer	enthalpy above the lowest of these (kJ/mol)
CSC[C@@H]([SiH3])C#N	96
CSC[SiH2]CC#N	51
CS[C@@H](C#N)C[SiH3]	98
CS[SiH2]CCC#N	0

### C14H20O (±1 kJ/mol)

isomer	enthalpy above the lowest of these (kJ/mol)
CC(C)(C)[C@@H]1C=CCC[C@@H]1c1ccco1	5
CC(C)(C)[C@@H]1C=CCC[C@H]1c1ccco1	0

### C17H17FO4 (±1.3 kJ/mol)

isomer	enthalpy above the lowest of these (kJ/mol)
COC(=O)c1ccccc1O[C@@H](C)c1ccc([C@@H](O)F)cc1	0
COC(=O)c1ccccc1O[C@@H](C)c1ccc([C@H](O)F)cc1	2

### C6H5F3OS (±2 kJ/mol)

isomer	enthalpy above the lowest of these (kJ/mol)
CSc1ccc(C(F)(F)F)o1	37
C#C[C@@H]1[C@H](O)S[C@H]1C(F)(F)F	175
Cc1ccc(OC(F)(F)F)s1	0
COc1cscc1C(F)(F)F	25